Vibrations (calculated, isolated molecules, harmonic):

C#Cc1ncccc1N(C)C, C9H10N2:

Frequencies (harmonic, cm-1): 87, 104, 133, 162, 198, 260, 308, 316, 362, 384, 406, 489, 529, 562, 587, 600, 638, 655, 704, 784, 817, 833, 940, 972, 989, 1080, 1086, 1121, 1126, 1175, 1183, 1211, 1248, 1275, 1286, 1368, 1447, 1464, 1469, 1492, 1495, 1507, 1510, 1531, 1605, 1623, 2166, 2962, 2975, 3086, 3094, 3134, 3168, 3181, 3201, 3218, 3462
Zero-point energy: 447 kJ/mol
Entropy at 298.15 K (vibrations below 60 cm^-1 counted as 60): 411.2 J/(mol K)
Rotational constants (GHz): 1.441, 1.181, 0.695

CCO[C@H]1C[C@H]([N+](=O)[O-])C[C@@H]1C, C8H15NO3:

Frequencies (harmonic, cm-1): 29, 47, 56, 77, 121, 200, 213, 235, 254, 267, 293, 315, 366, 414, 473, 532, 626, 713, 742, 756, 822, 826, 870, 881, 912, 938, 961, 992, 1020, 1036, 1070, 1106, 1122, 1131, 1154, 1163, 1191, 1218, 1245, 1275, 1307, 1309, 1322, 1329, 1341, 1362, 1367, 1389, 1409, 1411, 1420, 1443, 1478, 1486, 1493, 1505, 1509, 1516, 1534, 1610, 2993, 3019, 3029, 3038, 3050, 3070, 3080, 3086, 3112, 3124, 3130, 3131, 3136, 3144, 3164
Zero-point energy: 613 kJ/mol
Entropy at 298.15 K (vibrations below 60 cm^-1 counted as 60): 466.8 J/(mol K)
Rotational constants (GHz): 1.699, 0.536, 0.459

CCO[C@H]1C[C@@H]([N+](=O)[O-])C[C@H]1C, C8H15NO3:

Frequencies (harmonic, cm-1): 30, 46, 68, 96, 135, 168, 218, 253, 268, 281, 330, 353, 397, 467, 487, 525, 553, 654, 694, 790, 824, 836, 863, 883, 916, 936, 954, 978, 1010, 1027, 1052, 1090, 1135, 1136, 1158, 1177, 1190, 1218, 1234, 1263, 1292, 1312, 1321, 1335, 1353, 1355, 1372, 1391, 1408, 1409, 1417, 1443, 1482, 1493, 1499, 1504, 1507, 1510, 1529, 1605, 2997, 3017, 3033, 3041, 3049, 3050, 3069, 3084, 3108, 3110, 3131, 3133, 3136, 3140, 3158
Zero-point energy: 613 kJ/mol
Entropy at 298.15 K (vibrations below 60 cm^-1 counted as 60): 459.5 J/(mol K)
Rotational constants (GHz): 1.017, 0.966, 0.658

CCO[C@H]1C[C@@H]([N+](=O)[O-])C[C@@H]1C, C8H15NO3:

Frequencies (harmonic, cm-1): 37, 46, 59, 98, 154, 162, 227, 244, 257, 275, 325, 364, 399, 450, 506, 513, 554, 671, 731, 797, 825, 844, 861, 869, 910, 924, 950, 981, 1007, 1022, 1056, 1088, 1123, 1129, 1156, 1169, 1191, 1210, 1249, 1258, 1276, 1310, 1319, 1326, 1345, 1360, 1367, 1388, 1404, 1409, 1418, 1443, 1481, 1493, 1497, 1506, 1507, 1510, 1529, 1606, 2996, 3018, 3032, 3049, 3050, 3072, 3075, 3083, 3108, 3110, 3115, 3130, 3136, 3150, 3159
Zero-point energy: 613 kJ/mol
Entropy at 298.15 K (vibrations below 60 cm^-1 counted as 60): 459.8 J/(mol K)
Rotational constants (GHz): 1.159, 0.871, 0.615

O=C(COc1ccccc1)/N=C/CO, C10H11NO3:

Frequencies (harmonic, cm-1): 26, 34, 66, 72, 94, 150, 204, 212, 259, 266, 319, 370, 395, 421, 497, 519, 568, 598, 621, 664, 684, 708, 769, 801, 839, 859, 902, 907, 940, 982, 1001, 1014, 1042, 1049, 1072, 1101, 1110, 1152, 1172, 1198, 1220, 1266, 1276, 1289, 1320, 1330, 1362, 1379, 1386, 1463, 1488, 1495, 1497, 1534, 1637, 1651, 1726, 1776, 3006, 3036, 3065, 3089, 3125, 3186, 3193, 3206, 3211, 3215, 3741
Zero-point energy: 519 kJ/mol
Entropy at 298.15 K (vibrations below 60 cm^-1 counted as 60): 478.9 J/(mol K)
Rotational constants (GHz): 0.882, 0.556, 0.438

F[C@H](CC1CCC1)C1CCC1, C10H17F:

Frequencies (harmonic, cm-1): 45, 56, 83, 107, 132, 171, 195, 273, 303, 350, 415, 516, 574, 620, 684, 766, 774, 789, 808, 849, 904, 910, 934, 940, 941, 961, 972, 984, 1002, 1031, 1045, 1084, 1135, 1143, 1159, 1179, 1200, 1210, 1231, 1252, 1256, 1258, 1262, 1266, 1272, 1274, 1277, 1287, 1302, 1320, 1367, 1379, 1402, 1426, 1473, 1483, 1484, 1490, 1491, 1518, 1520, 3020, 3032, 3044, 3050, 3055, 3064, 3066, 3068, 3068, 3073, 3078, 3111, 3114, 3118, 3127, 3131, 3139
Zero-point energy: 663 kJ/mol
Entropy at 298.15 K (vibrations below 60 cm^-1 counted as 60): 440.3 J/(mol K)
Rotational constants (GHz): 3.190, 0.466, 0.450